Bonds broken and formed, computed (gas phase, 298.15 K, bond dissociation enthalpies in kJ/mol, from a machine-learned potential, ±2 kJ/mol)

NCOC(=O)C(O)Br + N → NC(O)Br + NCOC=O; broken C-C in NCOC(=O)C(O)Br 369, N-H in N 449; formed C-N in NC(O)Br 380, C-H in NCOC=O 409; ΔH 818 - 789 = 29 kJ/mol

NCOC(=O)C(O)CO + Cl → O=C(OCCl)C(O)CO + N; broken C-N in NCOC(=O)C(O)CO 384, Cl-H in Cl 431; formed C-Cl in O=C(OCCl)C(O)CO 346, N-H in N 449; ΔH 815 - 795 = 20 kJ/mol

O=C(OCBr)C(O)F + C → CC(O)F + O=COCBr; broken C-C in O=C(OCBr)C(O)F 378, C-H in C 438; formed C-C in CC(O)F 390, C-H in O=COCBr 410; ΔH 816 - 800 = 16 kJ/mol